**Bond dissociation enthalpy by substituent, computed (gas phase, 298.15 K, ±2 kJ/mol)**

substituent: molecule; product; bond dissociation enthalpy (kJ/mol)
H: COC(=O)CO[N+](=O)[O-]; C[O] + O=[C]CO[N+](=O)[O-]; 423
benzyl: O=C(CO[N+](=O)[O-])OCCc1ccccc1; O=[C]CO[N+](=O)[O-] + [O]CCc1ccccc1; 427
formyl: O=CCOC(=O)CO[N+](=O)[O-]; [O]CC=O + O=[C]CO[N+](=O)[O-]; 422
vinyl: C=CCOC(=O)CO[N+](=O)[O-]; C=CC[O] + O=[C]CO[N+](=O)[O-]; 423
isopropyl: CC(C)COC(=O)CO[N+](=O)[O-]; CC(C)C[O] + O=[C]CO[N+](=O)[O-]; 424
acetoxy: CC(=O)OCOC(=O)CO[N+](=O)[O-]; CC(=O)OC[O] + O=[C]CO[N+](=O)[O-]; 407
ethynyl: C#CCOC(=O)CO[N+](=O)[O-]; C#CC[O] + O=[C]CO[N+](=O)[O-]; 421
methoxycarbonyl: COC(=O)COC(=O)CO[N+](=O)[O-]; COC(=O)C[O] + O=[C]CO[N+](=O)[O-]; 430